Reaction enthalpies from bond strengths (computed, gas phase, 298.15 K, bond dissociation enthalpies in kcal/mol, ±0.7 kcal/mol)

NCc1cc(CO)ccc1Cc1ccccc1 + ClCl -> Cl + NCc1cc(CO)ccc1Cc1cccc(Cl)c1; broken H-C in NCc1cc(CO)ccc1Cc1ccccc1 112.4, Cl-Cl in ClCl 57.8; formed H-Cl in Cl 103.0, C-Cl in NCc1cc(CO)ccc1Cc1cccc(Cl)c1 97.0; ΔH 170.2 - 200.0 = -29.8 kcal/mol